One bond to hydrogen stretched or pressed: calculated positions (Å) and forces (eV/Å, ±0.009); atoms in the order of the SMILES, hydrogens last

molecule	bond	relaxed length (Å)	length (Å)	force on H, away from its neighbour (eV/Å)	energy above the relaxed shape (eV)
C[Si](C)(C)/C=C/C=C\C=C\OC(F)(F)F	C1–H18	1.10	1.43	-4.47	0.99
COC[C@@H]1C(=O)OC[C@H]1c1cccs1	C1–H15	1.08	1.30	-4.04	0.54
C[C@H]1CC[C@@H](C(F)F)CC1	C6–H20	1.10	1.00	3.78	0.15
COC#CCS(C)(=O)=O	C1–H11	1.09	1.31	-3.98	0.53
C=C(CO/C=C\Cl)[N+](=O)[O-]	C5–H15	1.08	0.95	6.62	0.38
FC(F)/C=C/C=C/c1ccc(C(F)(F)F)cc1	C17–H26	1.08	1.30	-4.20	0.56
CC(C)C[C@@H](N=O)c1ccc(C(F)(F)F)cc1	C5–H27	1.09	1.20	-2.59	0.16

**C[Si](C)(C)/C=C/C=C\C=C\OC(F)(F)F**

Positions:
C1 -0.64 4.16 -0.99
Si2 -1.46 2.58 -0.43
C3 -3.30 2.70 -0.71
C4 -1.11 2.29 1.38
C5 -0.78 1.16 -1.41
C6 -0.14 0.10 -0.88
C7 0.38 -1.01 -1.66
C8 1.03 -2.09 -1.17
C9 1.32 -2.34 0.23
C10 1.97 -3.44 0.61
O11 2.24 -3.64 1.95
C12 2.85 -4.80 2.27
F13 4.04 -4.91 1.67
F14 2.13 -5.86 1.90
F15 3.02 -4.83 3.57
H16 -1.03 5.02 -0.45
H17 0.44 4.13 -0.84
H18 -0.87 4.39 -2.38
H19 -3.52 2.85 -1.77
H20 -3.72 3.54 -0.16
H21 -3.81 1.80 -0.39
H22 -1.57 1.37 1.74
H23 -0.04 2.22 1.58
H24 -1.50 3.11 1.98
H25 -0.89 1.15 -2.50
H26 -0.01 0.05 0.20
H27 0.22 -0.95 -2.73
H28 1.36 -2.84 -1.87
H29 1.02 -1.63 0.99
H30 2.31 -4.22 -0.06

Forces:
C1 -0.63 0.54 -3.54
Si2 -0.13 -0.09 -0.29
C3 0.00 0.00 0.03
C4 0.02 0.07 0.00
C5 -0.01 0.02 0.02
C6 0.02 -0.03 0.03
C7 -0.01 0.01 -0.01
C8 0.00 0.01 0.01
C9 0.01 -0.03 0.00
C10 0.00 0.01 -0.03
O11 0.00 0.00 0.03
C12 -0.01 -0.01 -0.01
F13 0.00 0.00 0.01
F14 0.01 0.01 0.01
F15 0.00 0.00 -0.02
H16 -0.05 0.09 -0.29
H17 0.00 0.07 -0.29
H18 0.74 -0.69 4.35
H19 0.02 0.00 -0.01
H20 -0.01 0.00 0.00
H21 0.01 0.01 0.01
H22 -0.01 0.01 -0.02
H23 0.02 0.00 0.02
H24 0.01 -0.01 0.01
H25 0.00 0.01 -0.01
H26 0.00 0.00 -0.01
H27 0.00 0.00 0.00
H28 0.00 -0.01 0.00
H29 0.00 0.00 0.00
H30 -0.01 0.01 0.01

**COC[C@@H]1C(=O)OC[C@H]1c1cccs1**

Positions:
C1 -2.58 2.40 0.25
O2 -1.28 1.85 0.22
C3 -1.15 0.80 1.15
C4 0.29 0.38 1.19
C5 1.19 1.45 1.80
O6 0.93 2.20 2.69
O7 2.39 1.45 1.17
C8 2.42 0.41 0.18
C9 0.96 0.12 -0.16
C10 0.69 -1.21 -0.77
C11 0.04 -1.46 -1.95
C12 -0.08 -2.85 -2.23
C13 0.48 -3.63 -1.27
S14 1.16 -2.69 -0.01
H15 -2.62 3.35 -0.64
H16 -2.80 2.83 1.23
H17 -3.33 1.65 0.01
H18 -1.78 -0.05 0.85
H19 -1.46 1.12 2.14
H20 0.39 -0.50 1.83
H21 3.00 0.77 -0.67
H22 2.91 -0.47 0.61
H23 0.61 0.88 -0.85
H24 -0.35 -0.68 -2.58
H25 -0.57 -3.25 -3.11
H26 0.54 -4.71 -1.23

Forces:
C1 0.06 2.49 -2.39
O2 -0.13 0.18 -0.12
C3 -0.05 0.01 0.04
C4 0.04 0.01 -0.02
C5 -0.01 0.01 0.00
O6 0.00 -0.02 -0.01
O7 0.00 0.01 0.01
C8 0.00 -0.02 0.02
C9 -0.02 0.02 0.01
C10 -0.02 0.00 -0.02
C11 0.02 -0.01 0.02
C12 0.01 0.02 0.02
C13 0.01 0.00 -0.01
S14 0.00 -0.02 0.00
H15 0.09 -2.93 2.78
H16 0.02 0.16 -0.13
H17 0.00 0.11 -0.16
H18 -0.01 -0.02 -0.01
H19 0.01 -0.01 -0.01
H20 -0.01 0.00 0.00
H21 0.00 0.00 -0.01
H22 0.00 0.01 -0.01
H23 0.00 -0.01 -0.01
H24 0.00 0.01 -0.01
H25 0.00 -0.01 0.00
H26 0.00 0.01 0.01

**C[C@H]1CC[C@@H](C(F)F)CC1**

Positions:
C1 1.57 1.24 1.86
C2 0.42 1.00 0.90
C3 0.91 0.88 -0.54
C4 -0.24 0.61 -1.51
C5 -1.06 -0.62 -1.12
C6 -0.29 -1.90 -1.37
F7 0.05 -1.99 -2.68
F8 -1.07 -2.98 -1.09
C9 -1.52 -0.52 0.33
C10 -0.37 -0.24 1.30
H11 2.13 2.14 1.59
H12 2.27 0.40 1.84
H13 1.22 1.35 2.89
H14 -0.26 1.86 0.95
H15 1.43 1.79 -0.83
H16 1.65 0.07 -0.59
H17 0.14 0.50 -2.53
H18 -0.91 1.47 -1.51
H19 -1.93 -0.69 -1.78
H20 0.55 -1.99 -0.83
H21 -2.06 -1.43 0.62
H22 -2.24 0.30 0.39
H23 -0.77 -0.13 2.31
H24 0.31 -1.10 1.33

Forces:
C1 0.00 -0.01 0.01
C2 0.01 -0.01 0.01
C3 -0.02 -0.02 0.01
C4 0.02 0.01 -0.02
C5 -0.06 0.02 -0.02
C6 -3.02 0.41 -1.88
F7 0.00 0.01 -0.11
F8 -0.09 -0.06 0.02
C9 0.02 -0.01 0.00
C10 -0.01 0.01 -0.03
H11 0.00 0.01 0.00
H12 0.00 0.00 0.00
H13 0.00 0.01 0.00
H14 -0.01 0.00 0.00
H15 0.01 0.01 0.00
H16 0.01 -0.01 0.00
H17 -0.01 0.00 0.00
H18 0.00 0.00 0.00
H19 -0.01 0.01 0.00
H20 3.17 -0.35 2.02
H21 -0.01 -0.01 0.00
H22 -0.01 0.01 0.01
H23 0.00 0.00 0.02
H24 0.01 -0.01 -0.01

**COC#CCS(C)(=O)=O**

Positions:
C1 0.62 2.95 -1.68
O2 1.45 1.79 -1.48
C3 0.77 0.72 -1.20
C4 0.14 -0.28 -0.94
C5 -0.61 -1.45 -0.54
S6 -1.10 -1.41 1.18
C7 0.44 -1.32 2.04
O8 -1.71 -2.67 1.46
O9 -1.82 -0.19 1.42
H10 1.30 3.77 -1.85
H11 -0.10 3.16 -0.61
H12 -0.03 2.79 -2.54
H13 -1.56 -1.54 -1.07
H14 -0.05 -2.37 -0.69
H15 0.18 -1.27 3.10
H16 1.01 -2.22 1.84
H17 0.97 -0.43 1.73

Forces:
C1 -1.82 0.40 2.91
O2 -0.16 0.21 0.04
C3 -0.05 -0.10 0.01
C4 0.04 0.07 -0.01
C5 0.00 -0.01 -0.01
S6 -0.02 -0.05 0.01
C7 0.00 0.01 0.00
O8 0.02 0.04 -0.01
O9 0.00 0.01 0.00
H10 -0.05 0.04 0.16
H11 2.17 -0.62 -3.28
H12 -0.12 0.00 0.17
H13 -0.01 0.00 0.00
H14 0.00 0.00 0.00
H15 0.00 0.00 0.00
H16 0.00 -0.01 0.00
H17 0.00 0.00 0.00

**C=C(CO/C=C\Cl)[N+](=O)[O-]**

Positions:
C1 1.47 0.62 -0.42
C2 1.09 -0.52 0.14
C3 -0.16 -0.77 0.93
O4 -0.97 0.38 0.93
C5 -1.75 0.51 -0.17
C6 -2.19 1.69 -0.60
Cl7 -1.74 3.18 0.14
N8 1.96 -1.70 0.01
O9 1.59 -2.70 0.60
O10 2.98 -1.62 -0.66
H11 0.84 1.49 -0.32
H12 2.39 0.68 -0.97
H13 0.09 -0.98 1.97
H14 -0.70 -1.63 0.54
H15 -2.01 -0.29 -0.62
H16 -2.86 1.77 -1.44

Forces:
C1 0.03 0.02 -0.02
C2 0.00 -0.01 0.01
C3 -0.03 0.00 -0.03
O4 0.07 0.12 0.12
C5 1.66 5.43 2.94
C6 0.05 0.08 0.08
Cl7 -0.01 -0.01 -0.01
N8 -0.03 -0.01 0.01
O9 0.02 0.01 -0.01
O10 0.02 -0.01 -0.01
H11 -0.01 0.00 0.00
H12 -0.02 0.00 0.01
H13 0.00 0.00 -0.01
H14 0.01 -0.03 0.00
H15 -1.76 -5.59 -3.09
H16 0.00 0.01 -0.01

**FC(F)/C=C/C=C/c1ccc(C(F)(F)F)cc1**

Positions:
F1 -0.13 5.60 -2.85
C2 0.49 5.23 -1.70
F3 0.34 6.27 -0.83
C4 -0.12 4.00 -1.15
C5 0.59 2.88 -0.96
C6 0.04 1.64 -0.44
C7 0.77 0.53 -0.30
C8 0.31 -0.77 0.19
C9 1.17 -1.87 0.07
C10 0.77 -3.13 0.50
C11 -0.49 -3.30 1.06
C12 -0.88 -4.66 1.56
F13 -0.30 -4.94 2.74
F14 -0.51 -5.62 0.71
F15 -2.20 -4.77 1.74
C16 -1.35 -2.22 1.19
C17 -0.95 -0.96 0.76
H18 1.56 5.12 -1.91
H19 -1.18 4.05 -0.92
H20 1.65 2.88 -1.20
H21 -1.02 1.65 -0.19
H22 1.82 0.57 -0.59
H23 2.15 -1.73 -0.36
H24 1.44 -3.97 0.40
H25 -2.33 -2.35 1.63
H26 -1.77 0.04 0.90

Forces:
F1 -0.01 0.02 -0.02
C2 0.00 -0.03 0.03
F3 -0.01 0.00 0.01
C4 0.03 0.01 -0.01
C5 -0.01 0.00 0.00
C6 -0.01 0.03 -0.02
C7 0.01 0.01 -0.01
C8 -0.12 0.23 0.00
C9 -0.06 -0.08 0.05
C10 0.01 0.00 0.01
C11 0.07 0.03 -0.06
C12 0.00 -0.01 0.00
F13 0.00 0.00 0.01
F14 0.00 0.02 0.01
F15 -0.01 0.00 0.00
C16 -0.21 0.16 0.06
C17 -2.36 2.85 0.40
H18 0.01 0.00 0.00
H19 -0.01 0.00 0.01
H20 0.00 0.00 0.00
H21 0.03 0.00 -0.01
H22 0.01 0.00 0.00
H23 0.00 0.02 -0.01
H24 0.00 0.01 0.00
H25 0.02 -0.01 -0.01
H26 2.62 -3.26 -0.42

**CC(C)C[C@@H](N=O)c1ccc(C(F)(F)F)cc1**

Positions:
C1 3.07 1.70 -0.57
C2 1.91 0.74 -0.79
C3 1.83 0.33 -2.26
C4 2.07 -0.47 0.13
C5 0.92 -1.48 0.05
N6 1.22 -2.51 1.10
O7 1.59 -3.56 0.65
C8 -0.42 -0.88 0.36
C9 -1.44 -0.91 -0.60
C10 -2.68 -0.35 -0.33
C11 -2.91 0.24 0.90
C12 -4.27 0.81 1.22
F13 -4.91 1.21 0.12
F14 -5.05 -0.09 1.82
F15 -4.19 1.86 2.04
C16 -1.92 0.26 1.87
C17 -0.68 -0.29 1.60
H18 3.12 2.02 0.47
H19 4.01 1.23 -0.82
H20 2.96 2.59 -1.19
H21 0.98 1.25 -0.53
H22 2.72 -0.23 -2.55
H23 0.96 -0.29 -2.47
H24 1.77 1.21 -2.90
H25 2.15 -0.13 1.16
H26 3.00 -0.99 -0.11
H27 0.91 -2.04 -1.01
H28 -1.25 -1.38 -1.56
H29 -3.46 -0.37 -1.08
H30 -2.11 0.72 2.83
H31 0.10 -0.28 2.35

Forces:
C1 -0.04 -0.01 0.00
C2 0.02 0.02 -0.01
C3 -0.02 -0.01 -0.04
C4 0.00 -0.06 -0.07
C5 -0.03 -1.10 -2.02
N6 0.00 -0.02 -0.19
O7 0.00 -0.01 0.07
C8 0.05 -0.05 -0.09
C9 -0.06 0.02 -0.02
C10 0.02 0.01 0.04
C11 0.03 0.00 -0.01
C12 0.00 0.01 0.03
F13 0.00 0.00 -0.01
F14 0.00 0.00 0.00
F15 0.00 -0.01 -0.02
C16 -0.04 0.01 -0.01
C17 0.02 -0.01 0.02
H18 0.00 0.00 0.00
H19 0.02 0.00 -0.01
H20 0.00 0.00 0.00
H21 -0.01 0.00 0.00
H22 -0.01 0.00 0.01
H23 0.03 0.02 0.00
H24 0.01 -0.01 0.02
H25 -0.01 0.00 0.00
H26 -0.01 0.01 0.01
H27 0.03 1.20 2.30
H28 0.01 0.00 0.00
H29 0.00 0.00 -0.02
H30 0.01 0.00 0.00
H31 0.00 0.00 0.00